Geometry of CC(C)(C)[C@H](O)/C=C\C(=O)C#N, C9H13NO2, calculated (isolated molecules, Å, at the energy minimum):

25
CC(C)(C)[C@H](O)/C=C\C(=O)C#N
C 0.2702 -0.3424 -0.0693
H -1.1707 -1.5317 -2.0271
H -1.4799 0.9579 -1.6942
H -2.9564 0.6219 -0.7900
N 4.9939 2.6398 -0.4892
C 4.1346 1.8782 -0.3445
O 3.0915 -0.1749 -0.6577
C 3.0244 0.9233 -0.1428
C -1.5716 -1.6964 -1.0254
H 2.1496 2.3020 1.2841
H -0.0118 1.3136 1.3984
H -2.6512 -1.8220 -1.1105
H -1.6696 0.0531 1.9586
H 0.6173 -0.2107 -1.1010
H -1.3480 -1.6672 1.7186
H -2.8902 -0.9661 1.2120
C -1.8777 0.7503 -0.6993
C 1.9312 1.4224 0.6940
O 0.8466 -1.5177 0.4789
C -1.2528 -0.5140 -0.1124
C 0.7110 0.8614 0.7309
H -1.7033 1.6273 -0.0751
H -1.1436 -2.6158 -0.6327
H 1.7730 -1.5039 0.2152
C -1.8167 -0.7884 1.2804

Rotational constants (GHz): 2.180, 0.446, 0.423